# Conformers, computed (gas phase, atoms numbered as in the SMILES, hydrogens last, ±0.1 kcal/mol)

## c1ccc2c(c1)CC[C@@H]1CCCCC[C@@H]1OC2

conformer  shape                    energy above the lowest (kcal/mol)
1          differs in other angles  0.00
2          differs in other angles  0.88
3          differs in other angles  1.42
4          differs in other angles  2.78
5          differs in other angles  3.69

## c1ccc2c(c1)CC[C@@H]1CCCCC[C@H]1OC2

conformer  shape                    energy above the lowest (kcal/mol)
1          differs in other angles  0.00
2          differs in other angles  1.32
3          differs in other angles  1.38
4          differs in other angles  1.62
5          differs in other angles  2.97

## C=NC(=O)CB(O)O

conformer  shape                                                                                                                     energy above the lowest (kcal/mol)
1          C1-N2-C3-O4 61°; N2-C3-C5-B6 157°; C3-C5-B6-O7 19°; C5-B6-O7-H13 -2°; C5-B6-O8-H14 -178°; hydrogen bond O7-H···O4 1.91 Å  0.00
2          C1-N2-C3-O4 44°; N2-C3-C5-B6 -60°; C3-C5-B6-O7 -144°; C5-B6-O7-H13 4°; C5-B6-O8-H14 -3°; hydrogen bond O8-H···N2 2.02 Å   2.55
3          C1-N2-C3-O4 -67°; N2-C3-C5-B6 -87°; C3-C5-B6-O7 11°; C5-B6-O7-H13 -180°; C5-B6-O8-H14 1°                                  3.68
4          C1-N2-C3-O4 65°; N2-C3-C5-B6 86°; C3-C5-B6-O7 173°; C5-B6-O7-H13 179°; C5-B6-O8-H14 179°                                  6.25

## N[C@@H](F)Cc1ccco1

conformer  shape                                                  energy above the lowest (kcal/mol)
1          H10-N1-C2-F3 58°; N1-C2-C4-C5 -56°; C2-C4-C5-C6 91°    0.00
2          H10-N1-C2-F3 -61°; N1-C2-C4-C5 178°; C2-C4-C5-C6 113°  0.30
3          H10-N1-C2-F3 62°; N1-C2-C4-C5 67°; C2-C4-C5-C6 -114°   0.39
4          H10-N1-C2-F3 96°; N1-C2-C4-C5 68°; C2-C4-C5-C6 99°     2.83

## CN(C)C[C@@H](C(=O)c1[nH]cc2ncnc(S)c12)c1cnn[nH]1

conformer  shape                                                                                                                                                          energy above the lowest (kcal/mol)
1          C1-N2-C4-C5 -159°; N2-C4-C5-C6 101°; C4-C5-C6-O7 101°; C5-C6-C8-N9 12°; N14-C15-S16-H35 174°; hydrogen bond N9-H···N2 1.82 Å; hydrogen bond N22-H···O7 2.13 Å  0.00
2          C1-N2-C4-C5 -160°; N2-C4-C5-C6 99°; C4-C5-C6-O7 104°; C5-C6-C8-N9 12°; N14-C15-S16-H35 -4°; hydrogen bond N9-H···N2 1.83 Å; hydrogen bond N22-H···O7 2.08 Å    0.39
3          C1-N2-C4-C5 135°; N2-C4-C5-C6 67°; C4-C5-C6-O7 86°; C5-C6-C8-N9 20°; N14-C15-S16-H35 172°; hydrogen bond N9-H···N2 1.96 Å; hydrogen bond N22-H···O7 2.17 Å     0.98
4          C1-N2-C4-C5 73°; N2-C4-C5-C6 55°; C4-C5-C6-O7 66°; C5-C6-C8-N9 156°; N14-C15-S16-H35 -1°; hydrogen bond N22-H···O7 2.24 Å                                      1.99

## COC(=O)[C@@H]1COC(=O)[C@@H]1B(O)O

conformer  shape                                                                                                                                                              energy above the lowest (kcal/mol)
1          C1-O2-C3-O4 -2°; O2-C3-C5-C6 85°; C8-C10-B11-O12 -160°; C10-B11-O12-H21 -178°; C10-B11-O13-H22 -5°; hydrogen bond O13-H···O9 1.96 Å                                0.00
2          C1-O2-C3-O4 -2°; O2-C3-C5-C6 44°; C8-C10-B11-O12 30°; C10-B11-O12-H21 -8°; C10-B11-O13-H22 7°; hydrogen bond O12-H···O9 1.94 Å; hydrogen bond O13-H···O4 2.23 Å    3.27
3          C1-O2-C3-O4 -3°; O2-C3-C5-C6 18°; C8-C10-B11-O12 -163°; C10-B11-O12-H21 -3°; C10-B11-O13-H22 0°; hydrogen bond O12-H···O4 2.02 Å; hydrogen bond O13-H···O9 1.98 Å  5.34
4          C1-O2-C3-O4 0°; O2-C3-C5-C6 -63°; C8-C10-B11-O12 118°; C10-B11-O12-H21 -178°; C10-B11-O13-H22 180°                                                                 6.79
5          C1-O2-C3-O4 1°; O2-C3-C5-C6 154°; C8-C10-B11-O12 -75°; C10-B11-O12-H21 178°; C10-B11-O13-H22 -176°                                                                 7.79